**Proton affinities (calculated, gas phase, 298.15 K, from a machine-learned potential, ±0.5 kcal/mol)**

O=C1CCCC1CF

ion formed: atom; proton affinity (kcal/mol)
[OH+]=C1CCCC1CF: O; 199.5

O=C1CCCC1Cl

[OH+]=C1CCCC1Cl: O; 194.0

O=C1CCCC1F

[OH+]=C1CCCC1F: O; 192.6

O=C1CCCC1O

OC1CCCC1=[OH+]: O; 198.0
O=C1CCCC1[OH2+]: O; 189.0

O=C1CCCC1S

[OH+]=C1CCCC1S: O; 198.2
O=C1CCCC1[SH2+]: S; 191.8

O=C1CCCC1[SiH3]

[OH+]=C1CCCC1[SiH3]: O; 203.2

O=CC1CCCC1=O

O=CC1CCCC1=[OH+]: O; 200.3
O=C1CCCC1C=[OH+]: O; 196.2

C=CC1CCC(=O)CC1

C=CC1CCC(=[OH+])CC1: O; 200.8

C=CC1CCCCC1=O

C=CC1CCCCC1=[OH+]: O; 205.9

CC1CC(F)CCC1=O

CC1CC(F)CCC1=[OH+]: O; 199.7

CC1CC(N)CCC1=O

CC1CC([NH3+])CCC1=O: N; 216.1
CC1CC(N)CCC1=[OH+]: O; 206.4

CC1CC(O)CCC1=O

CC1CC(O)CCC1=[OH+]: O; 202.8
CC1CC([OH2+])CCC1=O: O; 185.0